**Reaction enthalpies from bond strengths, calculated (gas phase, 298.15 K, bond dissociation enthalpies in kJ/mol, machine-learned potential, ±2 kJ/mol)**

NCC(=O)C1CCC1 + water (O) -> glycine (NCC(=O)O) + cyclobutane (C1CCC1): ΔH -24 kJ/mol
  broken: C-C in NCC(=O)C1CCC1 353, O-H in water (O) 496
  formed: C-O in glycine (NCC(=O)O) 455, C-H in cyclobutane (C1CCC1) 418

O=CCC(=O)CC1CC1 + bromine (BrBr) -> O=C(CBr)CC1CC1 + O=CBr: ΔH -34 kJ/mol
  broken: C-C in O=CCC(=O)CC1CC1 321, Br-Br in bromine (BrBr) 192
  formed: C-Br in O=C(CBr)CC1CC1 264, C-Br in O=CBr 283

C=Cc1ncccn1 + bromine (BrBr) -> Brc1ncccn1 + C=CBr: ΔH 13 kJ/mol
  broken: C-C in C=Cc1ncccn1 480, Br-Br in bromine (BrBr) 192
  formed: C-Br in Brc1ncccn1 325, C-Br in C=CBr 334